**Proton affinities of COC(CO)=NCSC (calculated, isolated molecules, 298.15 K, machine-learned potential, ±0.5 kcal/mol)**

ion formed: atom; proton affinity (kcal/mol)
- COC(CO)=[NH+]CSC: N; 229.7
- COC(CO)=NC[SH+]C: S; 208.2
- C[OH+]C(CO)=NCSC: O; 192.5